Conformers, calculated (isolated molecules, atoms numbered as in the SMILES, hydrogens last, from a machine-learned potential, ±0.4 kJ/mol)

NC(=O)C(=O)CF

conformer: shape, relative energy (kJ/mol)
- 1: H8-N1-C2-O3 -180°; N1-C2-C4-O5 0°; C2-C4-C6-F7 180°, 0.00
- 2: H8-N1-C2-O3 -4°; N1-C2-C4-O5 -16°; C2-C4-C6-F7 -65°, 12.01

11
NC(=O)C(=O)CF conformer 1, 0.00 kJ/mol
N 0.85 1.28 1.34
C 0.39 0.11 0.87
O 0.38 -0.96 1.46
C -0.17 0.21 -0.55
O -0.17 1.25 -1.15
C -0.71 -1.09 -1.09
F -1.19 -0.91 -2.36
H 0.80 2.09 0.76
H 1.24 1.32 2.27
H -1.50 -1.46 -0.44
H 0.09 -1.84 -1.10

11
NC(=O)C(=O)CF conformer 2, 12.01 kJ/mol
N 0.04 0.39 -1.98
C 0.49 0.39 -0.72
O 1.60 0.74 -0.35
C -0.55 -0.08 0.30
O -1.72 -0.14 0.00
C -0.03 -0.43 1.67
F 0.80 -1.52 1.54
H 0.62 0.76 -2.71
H -0.93 0.19 -2.16
H 0.55 0.40 2.08
H -0.86 -0.69 2.32

NC(=O)C(=O)c1cccs1

- 1: H11-N1-C2-O3 -180°; N1-C2-C4-O5 0°; C2-C4-C6-C7 -180°, 0.00
- 2: H11-N1-C2-O3 0°; N1-C2-C4-O5 1°; C2-C4-C6-C7 -1°, 0.25

15
NC(=O)C(=O)c1cccs1 conformer 1, 0.00 kJ/mol
N 1.54 0.87 -2.76
C 0.53 0.83 -1.88
O -0.54 1.41 -1.99
C 0.85 -0.04 -0.66
O 1.93 -0.60 -0.60
C -0.15 -0.16 0.40
C 0.05 -0.91 1.54
C -1.06 -0.88 2.40
C -2.08 -0.10 1.90
S -1.70 0.59 0.40
H 2.37 0.35 -2.56
H 1.44 1.40 -3.60
H 0.96 -1.45 1.71
H -1.11 -1.40 3.35
H -3.03 0.09 2.36

15
NC(=O)C(=O)c1cccs1 conformer 2, 0.25 kJ/mol
N -2.49 -1.53 -1.36
C -1.77 -0.55 -0.79
O -2.18 0.57 -0.54
C -0.33 -1.02 -0.47
O -0.02 -2.16 -0.76
C 0.59 -0.10 0.16
C 0.44 1.22 0.56
C 1.61 1.74 1.14
C 2.63 0.82 1.18
S 2.18 -0.68 0.52
H -3.44 -1.35 -1.62
H -2.05 -2.42 -1.52
H -0.48 1.75 0.42
H 1.71 2.75 1.51
H 3.62 0.96 1.58

NCC(=O)C(=O)CCO

- 1: H10-N1-C2-C3 58°; N1-C2-C3-O4 1°; C2-C3-C5-O6 -3°; C3-C5-C7-C8 177°; C5-C7-C8-O9 64°; hydrogen bond O9-H···O6 2.23 Å, 0.00
- 2: H10-N1-C2-C3 157°; N1-C2-C3-O4 -147°; C2-C3-C5-O6 48°; C3-C5-C7-C8 58°; C5-C7-C8-O9 58°; hydrogen bond O9-H···N1 2.07 Å, 1.31
- 3: H10-N1-C2-C3 -157°; N1-C2-C3-O4 13°; C2-C3-C5-O6 -1°; C3-C5-C7-C8 -177°; C5-C7-C8-O9 -64°; hydrogen bond O9-H···O6 2.22 Å, 2.21
- 4: H10-N1-C2-C3 -158°; N1-C2-C3-O4 133°; C2-C3-C5-O6 -23°; C3-C5-C7-C8 170°; C5-C7-C8-O9 65°; hydrogen bond O9-H···O6 2.22 Å, 6.27
- 5: H10-N1-C2-C3 -54°; N1-C2-C3-O4 1°; C2-C3-C5-O6 31°; C3-C5-C7-C8 46°; C5-C7-C8-O9 46°, 7.73

18
NCC(=O)C(=O)CCO conformer 1, 0.00 kJ/mol
N 1.02 2.55 2.26
C 0.15 1.92 1.30
C 0.59 0.55 0.84
O 1.59 -0.01 1.24
C -0.30 -0.15 -0.19
O -1.33 0.39 -0.55
C 0.16 -1.48 -0.71
C -0.85 -2.10 -1.67
O -1.01 -1.33 -2.84
H 1.96 2.64 1.88
H 1.12 1.96 3.08
H 0.04 2.55 0.42
H -0.86 1.82 1.71
H 1.12 -1.33 -1.21
H 0.36 -2.13 0.14
H -0.49 -3.08 -1.99
H -1.80 -2.25 -1.16
H -1.47 -0.53 -2.57

18
NCC(=O)C(=O)CCO conformer 2, 1.31 kJ/mol
N 0.89 -0.96 -1.47
C -0.19 -1.78 -0.91
C -0.94 -0.99 0.13
O -1.45 -1.47 1.12
C -1.08 0.51 -0.15
O -1.46 0.83 -1.26
C -0.72 1.46 0.95
C 0.73 1.22 1.37
O 1.63 1.37 0.30
H 1.61 -1.55 -1.86
H 0.53 -0.38 -2.22
H 0.22 -2.65 -0.41
H -0.91 -2.13 -1.66
H -1.38 1.26 1.80
H -0.87 2.47 0.59
H 0.83 0.23 1.83
H 1.00 1.95 2.12
H 1.55 0.60 -0.28

18
NCC(=O)C(=O)CCO conformer 3, 2.21 kJ/mol
N 0.52 -2.48 2.39
C 0.59 -1.95 1.05
C 0.13 -0.52 1.02
O -0.02 0.15 2.01
C -0.12 0.10 -0.36
O 0.08 -0.57 -1.35
C -0.58 1.52 -0.40
C -0.85 2.00 -1.81
O 0.32 2.01 -2.60
H 1.15 -3.26 2.51
H 0.78 -1.76 3.06
H 1.59 -1.95 0.59
H -0.04 -2.53 0.37
H -1.46 1.61 0.24
H 0.19 2.14 0.08
H -1.62 1.38 -2.27
H -1.22 3.02 -1.79
H 0.56 1.09 -2.74

18
NCC(=O)C(=O)CCO conformer 4, 6.27 kJ/mol
N -1.27 0.66 2.22
C -2.15 0.16 1.17
C -1.33 -0.66 0.19
O -1.66 -1.74 -0.23
C -0.05 0.00 -0.34
O 0.03 1.21 -0.32
C 1.00 -0.90 -0.92
C 2.10 -0.13 -1.62
O 2.84 0.68 -0.72
H -1.80 0.88 3.05
H -0.80 1.50 1.92
H -2.67 0.94 0.61
H -2.89 -0.52 1.59
H 1.41 -1.49 -0.10
H 0.51 -1.61 -1.59
H 2.81 -0.82 -2.06
H 1.68 0.48 -2.42
H 2.24 1.37 -0.42

NCC(=O)C(=O)Cc1ccccc1

- 1: H14-N1-C2-C3 59°; N1-C2-C3-O4 -1°; C2-C3-C5-O6 14°; C3-C5-C7-C8 77°; C5-C7-C8-C9 77°, 0.00
- 2: H14-N1-C2-C3 -36°; N1-C2-C3-O4 13°; C2-C3-C5-O6 12°; C3-C5-C7-C8 79°; C5-C7-C8-C9 -100°, 2.71
- 3: H14-N1-C2-C3 -36°; N1-C2-C3-O4 12°; C2-C3-C5-O6 15°; C3-C5-C7-C8 77°; C5-C7-C8-C9 -104°, 2.75

NCC(=O)C(=O)Cl

- 1: H8-N1-C2-C3 -55°; N1-C2-C3-O4 2°; C2-C3-C5-O6 1°, 0.00
- 2: H8-N1-C2-C3 159°; N1-C2-C3-O4 -13°; C2-C3-C5-O6 0°, 3.74
- 3: H8-N1-C2-C3 154°; N1-C2-C3-O4 -135°; C2-C3-C5-O6 26°, 7.12
- 4: H8-N1-C2-C3 -85°; N1-C2-C3-O4 147°; C2-C3-C5-O6 116°, 9.68

11
NCC(=O)C(=O)Cl conformer 1, 0.00 kJ/mol
N -0.16 -0.66 -1.87
C 0.32 -0.61 -0.51
C -0.30 0.48 0.35
O -1.14 1.25 -0.02
C 0.25 0.54 1.79
O 1.10 -0.19 2.18
Cl -0.48 1.78 2.78
H -1.17 -0.75 -1.88
H 0.05 0.20 -2.35
H 0.13 -1.56 -0.00
H 1.40 -0.48 -0.49

11
NCC(=O)C(=O)Cl conformer 2, 3.74 kJ/mol
N 0.27 -0.88 -1.67
C -0.44 -0.17 -0.64
C 0.48 0.12 0.51
O 1.56 -0.38 0.67
C -0.09 1.11 1.55
O -1.17 1.60 1.45
Cl 0.99 1.45 2.88
H -0.37 -1.38 -2.27
H 0.91 -1.55 -1.26
H -0.83 0.78 -1.01
H -1.30 -0.70 -0.20

11
NCC(=O)C(=O)Cl conformer 3, 7.12 kJ/mol
N 1.24 -0.75 -0.37
C 0.76 0.62 -0.17
C -0.75 0.64 -0.26
O -1.39 1.45 -0.87
C -1.45 -0.46 0.56
O -0.96 -0.95 1.52
Cl -3.05 -0.86 -0.00
H 2.19 -0.74 -0.73
H 1.24 -1.26 0.50
H 1.05 1.06 0.79
H 1.13 1.26 -0.96

11
NCC(=O)C(=O)Cl conformer 4, 9.68 kJ/mol
N -0.97 0.85 0.55
C -0.65 0.15 -0.69
C 0.40 -0.89 -0.40
O 0.51 -1.95 -0.96
C 1.40 -0.53 0.71
O 1.53 -1.09 1.74
Cl 2.46 0.81 0.19
H -1.67 0.35 1.08
H -1.32 1.78 0.37
H -0.20 0.86 -1.39
H -1.48 -0.34 -1.20

NCC(=O)C(=O)F

- 1: H8-N1-C2-C3 58°; N1-C2-C3-O4 0°; C2-C3-C5-O6 1°, 0.00
- 2: H8-N1-C2-C3 -158°; N1-C2-C3-O4 13°; C2-C3-C5-O6 -1°, 3.34
- 3: H8-N1-C2-C3 57°; N1-C2-C3-O4 0°; C2-C3-C5-O6 -180°, 5.98
- 4: H8-N1-C2-C3 87°; N1-C2-C3-O4 134°; C2-C3-C5-O6 -25°, 6.53
- 5: H8-N1-C2-C3 38°; N1-C2-C3-O4 -12°; C2-C3-C5-O6 -174°, 9.33

11
NCC(=O)C(=O)F conformer 1, 0.00 kJ/mol
N -1.38 1.39 0.02
C -0.81 0.08 -0.14
C 0.68 -0.01 0.13
O 1.38 0.92 0.44
C 1.28 -1.41 -0.04
O 0.67 -2.38 -0.36
F 2.58 -1.44 0.22
H -0.91 2.05 -0.60
H -1.21 1.74 0.96
H -0.99 -0.30 -1.15
H -1.30 -0.63 0.52

11
NCC(=O)C(=O)F conformer 2, 3.34 kJ/mol
N -1.16 0.88 -1.20
C -0.52 0.55 0.06
C 0.46 -0.56 -0.14
O 0.84 -0.96 -1.21
C 1.01 -1.17 1.15
O 0.74 -0.81 2.25
F 1.87 -2.16 0.92
H -1.54 1.81 -1.18
H -0.50 0.81 -1.96
H 0.05 1.37 0.52
H -1.25 0.24 0.80

11
NCC(=O)C(=O)F conformer 3, 5.98 kJ/mol
N -1.59 1.13 -0.14
C -0.52 0.25 -0.55
C 0.42 -0.18 0.55
O 0.32 0.15 1.70
C 1.59 -1.11 0.17
O 2.41 -1.55 0.89
F 1.57 -1.39 -1.14
H -1.21 1.95 0.31
H -2.16 0.67 0.56
H 0.08 0.73 -1.33
H -0.92 -0.65 -1.02

11
NCC(=O)C(=O)F conformer 4, 6.53 kJ/mol
N 0.14 1.43 0.31
C 0.46 0.45 -0.72
C -0.45 -0.75 -0.56
O -1.03 -1.30 -1.44
C -0.55 -1.28 0.88
O 0.28 -1.13 1.71
F -1.64 -1.99 1.09
H 0.66 1.26 1.16
H 0.37 2.36 -0.01
H 0.26 0.85 -1.71
H 1.50 0.09 -0.70